Conformers (computed, isolated molecules, atoms numbered as in the SMILES, hydrogens last, machine-learned potential, ±0.1 kcal/mol)

**O=C[C@@H](/C=C\c1ccccc1)c1ccccc1**

conformer,shape,energy above the lowest (kcal/mol)
1,O1-C2-C3-C4 -9°; C2-C3-C4-C5 -139°; C4-C5-C6-C7 -41°; C2-C3-C12-C13 98°,0.00
2,O1-C2-C3-C4 112°; C2-C3-C4-C5 -105°; C4-C5-C6-C7 -141°; C2-C3-C12-C13 39°,0.45
3,O1-C2-C3-C4 -3°; C2-C3-C4-C5 -156°; C4-C5-C6-C7 -117°; C2-C3-C12-C13 -51°,1.05

**O=C[C@@H](/C=C\c1ccco1)C(F)(F)F**

conformer,shape,energy above the lowest (kcal/mol)
1,O1-C2-C3-C4 112°; C2-C3-C4-C5 -92°; C4-C5-C6-C7 22°; C2-C3-C11-F12 -62°,0.00
2,O1-C2-C3-C4 9°; C2-C3-C4-C5 -141°; C4-C5-C6-C7 180°; C2-C3-C11-F12 57°,0.21
3,O1-C2-C3-C4 12°; C2-C3-C4-C5 -104°; C4-C5-C6-C7 -176°; C2-C3-C11-F12 178°,0.69
4,O1-C2-C3-C4 10°; C2-C3-C4-C5 -135°; C4-C5-C6-C7 -28°; C2-C3-C11-F12 178°,1.36

**O=C[C@@H](/C=C\c1ccco1)CC(=O)O**

conformer,shape,energy above the lowest (kcal/mol)
1,O1-C2-C3-C4 -115°; C2-C3-C4-C5 -145°; C4-C5-C6-C7 174°; C2-C3-C11-C12 65°; C3-C11-C12-O13 19°,0.00
2,O1-C2-C3-C4 -124°; C2-C3-C4-C5 -110°; C4-C5-C6-C7 -30°; C2-C3-C11-C12 163°; C3-C11-C12-O13 -29°,0.68
3,O1-C2-C3-C4 24°; C2-C3-C4-C5 -156°; C4-C5-C6-C7 177°; C2-C3-C11-C12 -61°; C3-C11-C12-O13 15°,0.96
4,O1-C2-C3-C4 126°; C2-C3-C4-C5 -89°; C4-C5-C6-C7 21°; C2-C3-C11-C12 -64°; C3-C11-C12-O13 8°,1.68
5,O1-C2-C3-C4 -135°; C2-C3-C4-C5 -83°; C4-C5-C6-C7 -174°; C2-C3-C11-C12 -53°; C3-C11-C12-O13 154°,1.72

**O=C[C@@H](/C=C/c1ccco1)CCl**

conformer,shape,energy above the lowest (kcal/mol)
1,O1-C2-C3-C4 -118°; C2-C3-C4-C5 -114°; C4-C5-C6-C7 177°; C2-C3-C11-Cl12 172°,0.00
2,O1-C2-C3-C4 -97°; C2-C3-C4-C5 -115°; C4-C5-C6-C7 178°; C2-C3-C11-Cl12 69°,0.29
3,O1-C2-C3-C4 -119°; C2-C3-C4-C5 31°; C4-C5-C6-C7 -178°; C2-C3-C11-Cl12 174°,0.68
4,O1-C2-C3-C4 92°; C2-C3-C4-C5 114°; C4-C5-C6-C7 -179°; C2-C3-C11-Cl12 62°,1.32
5,O1-C2-C3-C4 151°; C2-C3-C4-C5 -113°; C4-C5-C6-C7 -180°; C2-C3-C11-Cl12 -61°,1.32

**O=C[C@@H](/C=C/c1cccs1)CCl**

conformer,shape,energy above the lowest (kcal/mol)
1,O1-C2-C3-C4 -96°; C2-C3-C4-C5 -115°; C4-C5-C6-C7 174°; C2-C3-C11-Cl12 70°,0.00
2,O1-C2-C3-C4 -119°; C2-C3-C4-C5 29°; C4-C5-C6-C7 -180°; C2-C3-C11-Cl12 174°,0.28
3,O1-C2-C3-C4 -100°; C2-C3-C4-C5 34°; C4-C5-C6-C7 -177°; C2-C3-C11-Cl12 71°,0.30
4,O1-C2-C3-C4 -115°; C2-C3-C4-C5 -111°; C4-C5-C6-C7 -1°; C2-C3-C11-Cl12 173°,0.81
5,O1-C2-C3-C4 132°; C2-C3-C4-C5 -114°; C4-C5-C6-C7 179°; C2-C3-C11-Cl12 178°,1.41

**O=C[C@@H](/C=C\c1cccs1)CCl**

conformer,shape,energy above the lowest (kcal/mol)
1,O1-C2-C3-C4 101°; C2-C3-C4-C5 -101°; C4-C5-C6-C7 34°; C2-C3-C11-Cl12 60°,0.00
2,O1-C2-C3-C4 -118°; C2-C3-C4-C5 -113°; C4-C5-C6-C7 -44°; C2-C3-C11-Cl12 173°,0.18
3,O1-C2-C3-C4 117°; C2-C3-C4-C5 -95°; C4-C5-C6-C7 28°; C2-C3-C11-Cl12 -61°,0.35
4,O1-C2-C3-C4 118°; C2-C3-C4-C5 -94°; C4-C5-C6-C7 28°; C2-C3-C11-Cl12 -179°,0.88
5,O1-C2-C3-C4 -153°; C2-C3-C4-C5 -128°; C4-C5-C6-C7 -38°; C2-C3-C11-Cl12 -70°,1.57